Computed deprotonation enthalpies of NC(C[N+](=O)[O-])c1ccccc1 (gas phase, 298.15 K, ±0.02 eV)

ion formed: atom; deprotonation enthalpy (eV)
NC([CH-][N+](=O)[O-])c1ccccc1: C; 15.176
[NH-]C(C[N+](=O)[O-])c1ccccc1: N; 16.180